Reaction thermochemistry (calculated, gas phase, 298.15 K, from a machine-learned potential, ±1 kcal/mol):

reaction: type; ΔH (kcal/mol); ΔG (kcal/mol); log10 K
C#Cc1ccc(SC)c(NC(=O)C2CCSCS2)c1 + [H][H] ⇌ C=Cc1ccc(SC)c(NC(=O)C2CCSCS2)c1: hydrogenation of the C#C bond to C=C; -42.7; -33.6; 24.6
C#Cc1ccc(SC)c(NC(=O)C2CCSCS2)c1 + ClCl ⇌ C#Cc1cc(NC(=O)C2CCSCS2)c(SC)cc1Cl + Cl: chlorination of the aromatic ring; -29.1; -28.0; 20.5
C#Cc1ccc(SC)c(NC(=O)C2CCSCS2)c1 + OO ⇌ C#Cc1ccc(SC)c(NC(=O)C2CCSCS2=O)c1 + O: oxidation of the sulfur atom with hydrogen peroxide; -54.7; -53.0; 38.8
C#Cc1ccc(SC)c(NC(=O)C2CCSCS2)c1 + O[N+](=O)[O-] ⇌ C#Cc1cc(NC(=O)C2CCSCS2)c(SC)c([N+](=O)[O-])c1 + O: nitration of the aromatic ring with nitric acid; -24.9; -23.1; 17.0
C#Cc1ccc(SC)c(NC(=O)C2CCSCS2)c1 + ClCl ⇌ C#Cc1ccc(SC)c(NC(=O)C2CCSCS2)c1Cl + Cl: chlorination of the aromatic ring; -26.1; -24.8; 18.1
C#Cc1ccc(SC)c(NC(=O)C2CCSCS2)c1 + C ⇌ C#C + CSc1ccc(C)cc1NC(=O)C1CCSCS1: exchange of groups with methane; 7.3; 6.6; -4.9
C#Cc1ccc(SC)c(NC(=O)C2CCSCS2)c1 + O ⇌ C#Cc1ccc(SC)c(N)c1 + O=C(O)C1CCSCS1: hydrolysis of the C(=O)-N bond; 3.5; 1.3; -0.9
C#Cc1ccc(SC)c(NC(=O)C2CCSCS2)c1 + OO ⇌ C#Cc1ccc(S(C)=O)c(NC(=O)C2CCSCS2)c1 + O: oxidation of the sulfur atom with hydrogen peroxide; -51.2; -49.0; 35.9
C#Cc1ccc2ncc(NO)nc2c1NN + O[N+](=O)[O-] ⇌ C#Cc1cc([N+](=O)[O-])c2ncc(NO)nc2c1NN + O: nitration of the aromatic ring with nitric acid; -24.0; -22.7; 16.7
C#Cc1ccc2ncc(NO)nc2c1NN + O[N+](=O)[O-] ⇌ C#Cc1c([N+](=O)[O-])cc2ncc(NO)nc2c1NN + O: nitration of the aromatic ring with nitric acid; -24.7; -23.2; 17.0
C#Cc1ccc2ncc(NO)nc2c1NN + ClCl ⇌ C#Cc1ccc2nc(Cl)c(NO)nc2c1NN + Cl: chlorination of the aromatic ring; -30.2; -29.5; 21.6
C#Cc1ccc2ncc(NO)nc2c1NN + C ⇌ C#C + Cc1ccc2ncc(NO)nc2c1NN: exchange of groups with methane; 9.5; 9.5; -7.0
C#Cc1ccc2ncc(NO)nc2c1NN + [H][H] ⇌ C=Cc1ccc2ncc(NO)nc2c1NN: hydrogenation of the C#C bond to C=C; -39.3; -30.3; 22.2
C#Cc1ccc2ncc(NO)nc2c1NN + ClCl ⇌ C#Cc1cc(Cl)c2ncc(NO)nc2c1NN + Cl: chlorination of the aromatic ring; -26.7; -26.2; 19.2